## Isomers, computed (isolated molecules, 298.15 K)

### C6H11F2NO (±0.8 kJ/mol)

isomer,enthalpy above the lowest of these (kJ/mol)
ON[C@H]1CCC[C@H]1C(F)F,3.1
ON[C@H]1CCC[C@@H]1C(F)F,0.0

### C7H11O3P (±0.9 kJ/mol)

isomer,enthalpy above the lowest of these (kJ/mol)
CP(C)[C@H]1C(=O)OC[C@H]1C=O,2.5
CP(C)[C@H]1C(=O)OC[C@@H]1C=O,0.0

### C7H12O4 (±2 kJ/mol)

isomer,enthalpy above the lowest of these (kJ/mol)
COC[C@H](OC(C)=O)[C@H]1CO1,112.9
C=C[C@H](OC)OC(=O)CCO,51.1
C=C[C@H](O)OC(=O)CCOC,43.8
C=C[C@H](CO)OC(=O)CCO,25.0
C=C[C@H](O)OC(=O)CCCO,0.0